Calculated positions (bohr) and forces (hartree/bohr, ±0.00018), one bond to hydrogen stretched or pressed. Atoms in the order of the SMILES, hydrogens last

molecule,bond,relaxed length (bohr),length (bohr),"force on H, away from its neighbour (hartree/bohr)",energy above the relaxed shape (hartree)
C=CC/C=C/C(=C)C(C)(C)C,C10–H24,2.063,1.815,0.1227,0.0133
Cc1ccc([C@H](O)[C@@H](O)CCO)cc1,C11–H26,2.058,1.895,0.0709,0.0053
CC#CC/N=C/B(O)O,C4–H13,2.062,2.268,-0.0506,0.0058
C[S@](=O)[C@](N)(C#N)CC1CC1,C9–H19,2.042,2.656,-0.0904,0.0375
FC(F)/C=C\Cc1ccco1,C9–H18,2.032,1.869,0.0781,0.0058
COCC1=C[C@H]1N,C5–H13,2.031,1.787,0.1339,0.0144

**C=CC/C=C/C(=C)C(C)(C)C**

Positions:
C1 6.720 1.274 -1.166
C2 6.971 1.463 1.330
C3 5.018 0.666 3.241
C4 2.886 -0.830 2.147
C5 0.526 0.035 1.914
C6 -1.574 -1.431 0.803
C7 -1.909 -3.852 1.462
C8 -3.237 -0.052 -1.097
C9 -4.619 2.133 0.214
C10 -1.565 1.016 -3.208
C11 -5.210 -1.791 -2.275
H12 8.199 1.907 -2.421
H13 5.030 0.495 -2.013
H14 8.689 2.270 2.102
H15 4.280 2.346 4.191
H16 5.966 -0.444 4.705
H17 3.332 -2.703 1.441
H18 0.131 1.956 2.515
H19 -0.710 -4.708 2.876
H20 -3.372 -5.013 0.642
H21 -5.819 1.430 1.732
H22 -3.313 3.514 1.002
H23 -5.813 3.116 -1.151
H24 -2.585 1.893 -4.426
H25 -0.170 2.337 -2.466
H26 -0.556 -0.500 -4.173
H27 -4.329 -3.376 -3.253
H28 -6.502 -2.537 -0.856
H29 -6.322 -0.731 -3.651

Forces:
C1 -0.0005 -0.0002 -0.0010
C2 -0.0001 0.0002 0.0011
C3 0.0004 -0.0003 0.0001
C4 0.0002 0.0002 0.0001
C5 -0.0005 -0.0007 -0.0003
C6 -0.0004 -0.0001 0.0004
C7 -0.0001 0.0004 0.0000
C8 0.0017 -0.0010 0.0014
C9 -0.0005 0.0000 -0.0007
C10 0.0665 -0.0559 0.0778
C11 0.0002 0.0004 -0.0004
H12 0.0003 0.0000 0.0000
H13 0.0002 0.0001 0.0002
H14 0.0000 0.0000 -0.0001
H15 0.0000 0.0002 0.0000
H16 -0.0002 0.0000 0.0001
H17 0.0000 0.0000 -0.0001
H18 0.0000 0.0002 0.0000
H19 0.0001 -0.0002 0.0001
H20 0.0001 0.0000 0.0001
H21 0.0000 0.0000 0.0002
H22 0.0002 0.0000 0.0002
H23 0.0001 -0.0001 0.0003
H24 -0.0695 0.0591 -0.0821
H25 0.0010 -0.0013 0.0013
H26 0.0010 -0.0008 0.0015
H27 0.0000 0.0001 0.0000
H28 -0.0002 -0.0001 0.0001
H29 0.0000 -0.0002 0.0002

**Cc1ccc([C@H](O)[C@@H](O)CCO)cc1**

Positions:
C1 -6.580 1.653 5.255
C2 -4.083 1.512 3.910
C3 -3.523 3.157 1.927
C4 -1.241 3.000 0.639
C5 0.549 1.187 1.312
C6 2.992 0.971 -0.123
O7 4.090 3.384 -0.631
C8 2.646 -0.217 -2.726
O9 5.001 -0.180 -4.026
C10 1.727 -2.924 -2.613
C11 1.443 -4.119 -5.214
O12 3.780 -4.690 -6.374
C13 0.009 -0.444 3.304
C14 -2.281 -0.287 4.582
H15 -6.408 1.037 7.211
H16 -7.319 3.573 5.245
H17 -7.973 0.443 4.340
H18 -4.889 4.582 1.392
H19 -0.828 4.304 -0.881
H20 4.329 -0.200 0.937
H21 4.377 4.229 0.946
H22 1.269 0.939 -3.762
H23 5.687 1.491 -3.817
H24 3.041 -4.055 -1.492
H25 -0.104 -2.946 -1.663
H26 0.515 -5.764 -5.058
H27 0.306 -2.875 -6.421
H28 4.821 -3.207 -6.203
H29 1.390 -1.848 3.862
H30 -2.664 -1.565 6.132

Forces:
C1 0.0005 0.0003 0.0004
C2 -0.0004 -0.0003 0.0001
C3 0.0002 0.0001 0.0001
C4 -0.0001 0.0001 -0.0003
C5 -0.0001 0.0001 0.0004
C6 0.0005 -0.0001 -0.0002
O7 0.0000 0.0001 0.0000
C8 0.0000 0.0004 0.0001
O9 -0.0003 -0.0002 0.0000
C10 0.0002 0.0011 -0.0001
C11 0.0319 0.0587 -0.0056
O12 0.0021 0.0011 -0.0003
C13 0.0001 -0.0002 -0.0001
C14 0.0000 0.0003 0.0000
H15 0.0001 0.0000 -0.0002
H16 0.0000 -0.0001 0.0000
H17 -0.0003 -0.0003 -0.0003
H18 -0.0001 0.0000 -0.0001
H19 -0.0001 -0.0001 0.0002
H20 -0.0003 0.0001 0.0000
H21 0.0000 -0.0001 0.0000
H22 0.0002 -0.0003 0.0002
H23 0.0001 0.0001 0.0000
H24 0.0001 -0.0001 -0.0001
H25 -0.0001 0.0000 0.0000
H26 -0.0345 -0.0617 0.0059
H27 0.0006 0.0015 0.0001
H28 -0.0003 -0.0008 -0.0003
H29 0.0000 0.0001 0.0000
H30 0.0000 -0.0001 0.0001

**CC#CC/N=C/B(O)O**

Positions:
C1 -0.928 -2.927 -5.949
C2 -1.082 -2.778 -3.199
C3 -1.216 -2.667 -0.925
C4 -1.335 -2.471 1.831
N5 -0.320 -0.165 2.965
C6 0.622 1.564 1.566
B7 1.664 3.961 2.996
O8 2.703 5.882 1.654
O9 1.503 4.055 5.552
H10 -0.447 -1.092 -6.746
H11 -2.726 -3.521 -6.749
H12 0.514 -4.275 -6.525
H13 -3.486 -2.648 2.527
H14 -0.324 -4.046 2.692
H15 0.684 1.359 -0.487
H16 3.267 7.231 2.727
H17 0.710 2.519 6.133

Forces:
C1 0.0003 0.0002 -0.0002
C2 -0.0001 0.0002 0.0011
C3 -0.0014 -0.0001 0.0007
C4 -0.0425 -0.0024 0.0130
N5 -0.0019 -0.0012 0.0004
C6 0.0001 0.0003 0.0000
B7 -0.0002 -0.0007 0.0008
O8 0.0002 0.0006 0.0000
O9 0.0000 0.0001 -0.0005
H10 -0.0001 -0.0003 0.0001
H11 -0.0001 0.0000 0.0001
H12 -0.0001 0.0000 0.0000
H13 0.0480 0.0038 -0.0154
H14 -0.0020 -0.0002 0.0007
H15 -0.0002 0.0000 -0.0003
H16 -0.0001 -0.0003 -0.0002
H17 0.0001 0.0000 0.0000

**C[S@](=O)[C@](N)(C#N)CC1CC1**

Positions:
C1 1.375 5.407 -1.960
S2 2.526 2.367 -1.012
O3 4.106 1.418 -3.131
C4 -0.509 0.495 -1.492
N5 -1.110 0.342 -4.131
C6 -2.520 1.756 -0.082
N7 -4.046 2.856 1.029
C8 0.066 -2.159 -0.480
C9 0.658 -2.298 2.295
C10 0.134 -4.727 3.665
C11 -1.472 -2.442 4.171
H12 0.589 5.279 -3.857
H13 -0.014 6.084 -0.603
H14 3.017 6.643 -1.980
H15 0.512 -0.046 -5.088
H16 -1.828 1.981 -4.801
H17 -1.581 -3.322 -0.915
H18 1.640 -2.877 -1.607
H19 2.823 -0.976 3.081
H20 1.456 -5.318 5.104
H21 -0.696 -6.247 2.587
H22 -1.245 -1.477 5.953
H23 -3.374 -2.439 3.434

Forces:
C1 -0.0004 0.0001 -0.0007
S2 0.0008 0.0008 0.0001
O3 -0.0003 -0.0001 -0.0002
C4 -0.0001 0.0008 0.0009
N5 -0.0002 -0.0004 0.0000
C6 0.0016 -0.0012 -0.0010
N7 -0.0011 0.0008 0.0008
C8 0.0052 0.0038 0.0008
C9 0.0621 0.0370 0.0248
C10 0.0048 0.0011 0.0016
C11 0.0034 0.0029 0.0016
H12 0.0000 0.0003 0.0001
H13 0.0001 -0.0001 -0.0001
H14 -0.0002 -0.0003 0.0001
H15 0.0000 0.0001 -0.0001
H16 0.0001 -0.0001 0.0001
H17 -0.0003 -0.0004 0.0012
H18 0.0001 -0.0003 0.0000
H19 -0.0735 -0.0449 -0.0273
H20 -0.0012 0.0002 -0.0006
H21 0.0001 -0.0004 -0.0009
H22 -0.0004 -0.0006 -0.0003
H23 -0.0007 0.0008 -0.0008

**FC(F)/C=C\Cc1ccco1**

Positions:
F1 -6.273 1.517 -1.323
C2 -4.838 2.137 0.721
F3 -6.315 3.620 2.223
C4 -2.579 3.576 -0.125
C5 -0.192 2.983 0.414
C6 0.715 0.799 1.977
C7 1.884 -1.186 0.358
C8 1.727 -1.737 -2.141
C9 3.276 -3.927 -2.532
C10 4.246 -4.526 -0.243
O11 3.421 -2.872 1.551
H12 -4.431 0.405 1.748
H13 -3.005 5.207 -1.283
H14 1.284 4.162 -0.375
H15 2.140 1.473 3.309
H16 -0.799 -0.014 3.112
H17 0.638 -0.721 -3.521
H18 3.587 -4.832 -4.138
H19 5.491 -5.987 0.407

Forces:
F1 -0.0001 0.0000 -0.0002
C2 0.0002 0.0001 0.0005
F3 0.0002 -0.0002 -0.0001
C4 -0.0007 0.0000 -0.0002
C5 0.0009 -0.0001 0.0000
C6 0.0002 0.0004 0.0001
C7 -0.0003 0.0002 -0.0001
C8 0.0007 -0.0004 0.0021
C9 -0.0122 0.0363 0.0658
C10 -0.0016 0.0019 0.0003
O11 0.0003 -0.0002 -0.0005
H12 -0.0001 0.0003 -0.0002
H13 0.0001 -0.0001 0.0002
H14 -0.0002 -0.0001 0.0001
H15 -0.0001 0.0000 -0.0001
H16 0.0000 -0.0002 0.0001
H17 -0.0003 0.0003 -0.0005
H18 0.0129 -0.0376 -0.0672
H19 0.0004 -0.0005 0.0002

**COCC1=C[C@H]1N**

Positions:
C1 1.748 -3.678 2.154
O2 3.134 -2.638 0.126
C3 2.666 -0.039 -0.186
C4 0.148 0.534 -1.264
C5 -2.010 -0.211 -2.194
C6 -1.677 2.580 -1.875
N7 -2.843 4.013 0.145
H8 2.227 -2.734 3.932
H9 -0.285 -3.520 1.842
H10 2.263 -5.659 2.280
H11 4.118 0.675 -1.459
H12 2.873 0.968 1.614
H13 -3.089 -1.563 -2.643
H14 -1.346 3.770 -3.516
H15 -4.450 4.847 -0.470
H16 -3.332 2.839 1.574

Forces:
C1 0.0002 0.0005 -0.0001
O2 0.0002 -0.0001 0.0001
C3 -0.0002 -0.0003 0.0003
C4 -0.0014 0.0019 -0.0004
C5 0.0815 0.0996 0.0342
C6 0.0015 -0.0003 -0.0007
N7 -0.0005 0.0000 0.0005
H8 -0.0001 -0.0001 -0.0001
H9 -0.0002 0.0000 0.0001
H10 0.0001 -0.0002 0.0001
H11 0.0000 0.0000 -0.0002
H12 0.0000 0.0000 -0.0001
H13 -0.0814 -0.1008 -0.0340
H14 0.0000 -0.0002 0.0003
H15 0.0001 -0.0001 0.0000
H16 0.0000 0.0001 0.0002